Effects of one substituent (computed, isolated molecules, 298.15 K, ±2 kJ/mol)

Addition of methanol to the carbonyl group with CO

{"substituent": "acetamido", "molecule": "CC(=O)NCC(=O)COC(C)=O", "product": "COC(O)(CNC(C)=O)COC(C)=O", "reaction_enthalpy_kj_per_mol": -47.6}
{"substituent": "methyl", "molecule": "CCC(=O)COC(C)=O", "product": "CCC(O)(COC(C)=O)OC", "reaction_enthalpy_kj_per_mol": -44.7}
{"substituent": "benzyl", "molecule": "CC(=O)OCC(=O)CCc1ccccc1", "product": "COC(O)(CCc1ccccc1)COC(C)=O", "reaction_enthalpy_kj_per_mol": -38.1}
{"substituent": "methoxycarbonyl", "molecule": "COC(=O)CC(=O)COC(C)=O", "product": "COC(=O)CC(O)(COC(C)=O)OC", "reaction_enthalpy_kj_per_mol": -55.8}
{"substituent": "trifluoromethyl", "molecule": "CC(=O)OCC(=O)CC(F)(F)F", "product": "COC(O)(COC(C)=O)CC(F)(F)F", "reaction_enthalpy_kj_per_mol": -45.6}
{"substituent": "ethyl", "molecule": "CCCC(=O)COC(C)=O", "product": "CCCC(O)(COC(C)=O)OC", "reaction_enthalpy_kj_per_mol": -39.7}
{"substituent": "2-hydroxyethyl", "molecule": "CC(=O)OCC(=O)CCCO", "product": "COC(O)(CCCO)COC(C)=O", "reaction_enthalpy_kj_per_mol": -40.4}
{"substituent": "hydroxy", "molecule": "CC(=O)OCC(=O)CO", "product": "COC(O)(CO)COC(C)=O", "reaction_enthalpy_kj_per_mol": -49.3}
{"substituent": "methylsulfonyloxy", "molecule": "CC(=O)OCC(=O)COS(C)(=O)=O", "product": "COC(O)(COC(C)=O)COS(C)(=O)=O", "reaction_enthalpy_kj_per_mol": -58.3}
{"substituent": "hydroxymethyl", "molecule": "CC(=O)OCC(=O)CCO", "product": "COC(O)(CCO)COC(C)=O", "reaction_enthalpy_kj_per_mol": -36.9}
{"substituent": "chloro", "molecule": "CC(=O)OCC(=O)CCl", "product": "COC(O)(CCl)COC(C)=O", "reaction_enthalpy_kj_per_mol": -50.0}
{"substituent": "acetoxy", "molecule": "CC(=O)OCC(=O)COC(C)=O", "product": "COC(O)(COC(C)=O)COC(C)=O", "reaction_enthalpy_kj_per_mol": -53.8}

Deprotonation enthalpy

{"substituent": "nitrosooxy", "molecule": "O=NOCC(=O)OCC(=O)O", "product": "O=NO[CH-]C(=O)OCC(=O)O", "deprotonation_enthalpy_kj_per_mol": 1420.4}
{"substituent": "isopropyl", "molecule": "CC(C)CC(=O)OCC(=O)O", "product": "CC(C)[CH-]C(=O)OCC(=O)O", "deprotonation_enthalpy_kj_per_mol": 1460.8}
{"substituent": "nitro", "molecule": "O=C(O)COC(=O)C[N+](=O)[O-]", "product": "O=C(O)COC(=O)[CH-][N+](=O)[O-]", "deprotonation_enthalpy_kj_per_mol": 1342.1}
{"substituent": "azidocarbonyl", "molecule": "[N-]=[N+]=NC(=O)CC(=O)OCC(=O)O", "product": "[N-]=[N+]=NC(=O)[CH-]C(=O)OCC(=O)O", "deprotonation_enthalpy_kj_per_mol": 1337.1}
{"substituent": "acetoxy", "molecule": "CC(=O)OCC(=O)OCC(=O)O", "product": "CC(=O)O[CH-]C(=O)OCC(=O)O", "deprotonation_enthalpy_kj_per_mol": 1443.0}
{"substituent": "cyclopropyl", "molecule": "O=C(O)COC(=O)CC1CC1", "product": "O=C(O)COC(=O)[CH-]C1CC1", "deprotonation_enthalpy_kj_per_mol": 1452.4}
{"substituent": "methoxycarbonyl", "molecule": "COC(=O)CC(=O)OCC(=O)O", "product": "COC(=O)[CH-]C(=O)OCC(=O)O", "deprotonation_enthalpy_kj_per_mol": 1379.8}
{"substituent": "trifluoromethyl", "molecule": "O=C(O)COC(=O)CC(F)(F)F", "product": "O=C(O)COC(=O)[CH-]C(F)(F)F", "deprotonation_enthalpy_kj_per_mol": 1395.7}
{"substituent": "tert-butyl", "molecule": "CC(C)(C)CC(=O)OCC(=O)O", "product": "CC(C)(C)[CH-]C(=O)OCC(=O)O", "deprotonation_enthalpy_kj_per_mol": 1454.6}
{"substituent": "mercapto", "molecule": "O=C(O)COC(=O)CS", "product": "O=C(O)COC(=O)[CH-]S", "deprotonation_enthalpy_kj_per_mol": 1443.2}
{"substituent": "peroxycarboxy", "molecule": "O=C(O)COC(=O)CC(=O)OO", "product": "O=C(O)COC(=O)[CH-]C(=O)OO", "deprotonation_enthalpy_kj_per_mol": 1339.7}
{"substituent": "hydroxy", "molecule": "O=C(O)COC(=O)CO", "product": "O=C(O)COC(=O)[CH-]O", "deprotonation_enthalpy_kj_per_mol": 1446.4}

Proton affinity

{"substituent": "methylthio", "molecule": "CSCC(O)CSC", "product": "CSCC([OH2+])CSC", "proton_affinity_kj_per_mol": 854.7}
{"substituent": "fluoro", "molecule": "CSCC(O)CF", "product": "CSCC([OH2+])CF", "proton_affinity_kj_per_mol": 815.3}
{"substituent": "cyano", "molecule": "CSCC(O)CC#N", "product": "CSCC([OH2+])CC#N", "proton_affinity_kj_per_mol": 787.4}
{"substituent": "vinyl", "molecule": "C=CCC(O)CSC", "product": "C=CCC([OH2+])CSC", "proton_affinity_kj_per_mol": 845.4}
{"substituent": "methylsulfonyl", "molecule": "CSCC(O)CS(C)(=O)=O", "product": "CSCC([OH2+])CS(C)(=O)=O", "proton_affinity_kj_per_mol": 850.2}
{"substituent": "peroxycarboxy", "molecule": "CSCC(O)CC(=O)OO", "product": "CSCC([OH2+])CC(=O)OO", "proton_affinity_kj_per_mol": 846.4}
{"substituent": "ethyl", "molecule": "CCCC(O)CSC", "product": "CCCC([OH2+])CSC", "proton_affinity_kj_per_mol": 833.4}
{"substituent": "phenyl", "molecule": "CSCC(O)Cc1ccccc1", "product": "CSCC([OH2+])Cc1ccccc1", "proton_affinity_kj_per_mol": 855.3}
{"substituent": "H", "molecule": "CSCC(C)O", "product": "CSCC(C)[OH2+]", "proton_affinity_kj_per_mol": 827.3}
{"substituent": "nitro", "molecule": "CSCC(O)C[N+](=O)[O-]", "product": "CSCC([OH2+])C[N+](=O)[O-]", "proton_affinity_kj_per_mol": 817.0}
{"substituent": "isopropyl", "molecule": "CSCC(O)CC(C)C", "product": "CSCC([OH2+])CC(C)C", "proton_affinity_kj_per_mol": 836.2}
{"substituent": "mercapto", "molecule": "CSCC(O)CS", "product": "CSCC([OH2+])CS", "proton_affinity_kj_per_mol": 836.9}